**Conformers (calculated, isolated molecules, atoms numbered as in the SMILES, hydrogens last, ±0.4 kJ/mol)**

**CS[C@H]1C[C@H](Oc2cnccc2N)CNC[C@H]1C(F)F**

conformer: shape | ΔE (kJ/mol)
- 1: C1-S2-C3-C4 75°; C4-C5-O6-C7 171°; C5-O6-C7-C8 -75°; C11-C12-N13-H31 157°; C16-C17-C18-F19 -56°; hydrogen bond N13-H···N15 2.25 Å | 0.00
- 2: C1-S2-C3-C4 76°; C4-C5-O6-C7 163°; C5-O6-C7-C8 -10°; C11-C12-N13-H31 161°; C16-C17-C18-F19 -56° | 7.76
- 3: C1-S2-C3-C4 168°; C4-C5-O6-C7 61°; C5-O6-C7-C8 26°; C11-C12-N13-H31 -165°; C16-C17-C18-F19 -56° | 9.92
- 4: C1-S2-C3-C4 169°; C4-C5-O6-C7 79°; C5-O6-C7-C8 -98°; C11-C12-N13-H31 -156°; C16-C17-C18-F19 -55° | 12.33
- 5: C1-S2-C3-C4 -45°; C4-C5-O6-C7 161°; C5-O6-C7-C8 -6°; C11-C12-N13-H31 164°; C16-C17-C18-F19 -54° | 13.51

**CS[C@H]1C[C@@H](Oc2cnccc2N)CNC[C@H]1C(F)F**

- 1: C1-S2-C3-C4 71°; C4-C5-O6-C7 -74°; C5-O6-C7-C8 -9°; C11-C12-N13-H31 26°; C16-C17-C18-F19 -55° | 0.00
- 2: C1-S2-C3-C4 71°; C4-C5-O6-C7 -78°; C5-O6-C7-C8 100°; C11-C12-N13-H31 156°; C16-C17-C18-F19 -56° | 4.56
- 3: C1-S2-C3-C4 75°; C4-C5-O6-C7 -154°; C5-O6-C7-C8 -98°; C11-C12-N13-H31 -24°; C16-C17-C18-F19 -55° | 6.77
- 4: C1-S2-C3-C4 69°; C4-C5-O6-C7 -74°; C5-O6-C7-C8 -9°; C11-C12-N13-H31 -25°; C16-C17-C18-F19 -56° | 8.43
- 5: C1-S2-C3-C4 77°; C4-C5-O6-C7 -158°; C5-O6-C7-C8 0°; C11-C12-N13-H31 -26°; C16-C17-C18-F19 -180° | 10.61